Electron affinities of radicals, calculated (isolated molecules, 298.15 K, from a machine-learned potential, ±1.9 kJ/mol)

radical: anion, electron affinity (kJ/mol)
C=CCC([O])C(C)O: C=CCC([O-])C(C)O, 260.5
C=CCC(O)C(C)[O]: C=CCC(O)C(C)[O-], 248.1